Calculated isomers of C9H19BrN2 (isolated molecules, 298.15 K, ±0.9 kJ/mol)

| isomer | ΔH relative to the lowest isomer listed (kJ/mol) |
| --- | --- |
| CN(C)[C@@H]1CC[C@@](C)(Br)CCN1 | 6 |
| CN(C)[C@@H]1CC[C@](C)(Br)CCN1 | 0 |